Tautomeric equilibria (computed, isolated molecules, 298.15 K, machine-learned potential, ±0.02 eV)

| tautomer A | tautomer B | ΔH (A to B) (eV) | ΔG (A to B) (eV) | B at equilibrium (%) |
| --- | --- | --- | --- | --- |
| CC(C)(C[N+](=O)[O-])C1CC1 | CC(C)(C=[N+]([O-])O)C1CC1 | 0.555 | 0.545 | <1 |
| C#CCNC(=O)OC[N+](=O)[O-] | C#CCNC(=O)OC=[N+]([O-])O | 0.727 | 0.686 | <1 |
| C#CCNC(=O)OC[N+](=O)[O-] | C#CCN=C(O)OC[N+](=O)[O-] | 0.864 | 0.877 | <1 |
| C#CCNC(=O)OC[N+](=O)[O-] | C#CCN=C(O)OC=[N+]([O-])O | 1.590 | 1.599 | <1 |
| C=Cc1nc(SC)c[nH]1 | C=Cc1ncc(SC)[nH]1 | 0.057 | 0.068 | 7 |
| C=Cc1nc(SC)c[nH]1 | CC=C1N=CC(SC)=N1 | 0.200 | 0.216 | <1 |
| COC(=O)c1c(OC)cnc(O)c1C#N | COC(=O)c1c(OC)c[nH]c(=O)c1C#N | 0.117 | 0.112 | 1 |
| COC(=O)c1c(OC)cnc(O)c1C#N | COC(=O)C1=C(OC)C=NC(=O)C1C#N | 1.142 | 1.115 | <1 |